**Bond lengths and angles (calculated, gas phase, atoms numbered as in the SMILES, hydrogens last)**

FC(F)(F)[C@@H]1CC[C@@H]1c1cccs1

| bond | length (Å) |
| --- | --- |
| F1-C2 | 1.336 |
| C2-F3 | 1.342 |
| C2-F4 | 1.343 |
| C2-C5 | 1.501 |
| C5-C6 | 1.546 |
| C6-C7 | 1.545 |
| C7-C8 | 1.545 |
| C8-C9 | 1.490 |
| C9:C10 | 1.368 |
| C10:C11 | 1.422 |
| C11:C12 | 1.365 |
| C12:S13 | 1.711 |
| C8-C5 | 1.564 |
| S13:C9 | 1.722 |

| angle | value (degrees) |
| --- | --- |
| F1-C2-F3 | 107.3 |
| F1-C2-F4 | 107.1 |
| F1-C2-C5 | 112.1 |
| F3-C2-F4 | 106.6 |
| F3-C2-C5 | 113.0 |
| F4-C2-C5 | 110.4 |
| C2-C5-C6 | 112.9 |
| C2-C5-C8 | 116.2 |
| C6-C5-C8 | 88.1 |
| C5-C6-C7 | 89.3 |
| C6-C7-C8 | 88.8 |
| C7-C8-C9 | 119.9 |
| C7-C8-C5 | 88.7 |
| C9-C8-C5 | 121.7 |

FC(F)(F)O[C@@H]1CC[C@H]1Br

| bond | length (Å) |
| --- | --- |
| F1-C2 | 1.340 |
| C2-F3 | 1.319 |
| C2-F4 | 1.337 |
| C2-O5 | 1.340 |
| O5-C6 | 1.423 |
| C6-C7 | 1.539 |
| C7-C8 | 1.549 |
| C8-C9 | 1.536 |
| C9-Br10 | 1.927 |
| C9-C6 | 1.518 |

| angle | value (degrees) |
| --- | --- |
| F1-C2-F3 | 108.4 |
| F1-C2-F4 | 106.5 |
| F1-C2-O5 | 112.3 |
| F3-C2-F4 | 108.4 |
| F3-C2-O5 | 108.5 |
| F4-C2-O5 | 112.6 |
| C2-O5-C6 | 115.2 |
| O5-C6-C7 | 119.3 |
| O5-C6-C9 | 113.2 |
| C7-C6-C9 | 88.1 |
| C6-C7-C8 | 87.2 |
| C7-C8-C9 | 87.1 |
| C8-C9-Br10 | 119.4 |
| C8-C9-C6 | 88.5 |